**Isomers, computed (gas phase, 298.15 K, machine-learned potential, ±0.5 kcal/mol)**

C11H11FS

isomer,relative enthalpy (kcal/mol)
CS/C=C\C=C\c1ccc(F)cc1,0.0
Fc1ccc(C(=S)CC2CC2)cc1,8.6
C#Cc1cc(F)c(S)cc1C(C)C,13.8

C18H22N2S3

isomer,relative enthalpy (kcal/mol)
c1ccc(N[C@H]2c3sncc3C[C@@H]2S[C@H]2CCCCSC2)cc1,0.0
c1ccc(N[C@H]2c3sncc3C[C@@H]2S[C@@H]2CCCCSC2)cc1,0.7
c1ccc(N[C@H]2c3sncc3C[C@H]2S[C@@H]2CCCCSC2)cc1,1.1
c1ccc(N[C@H]2c3sncc3C[C@H]2S[C@H]2CCCCSC2)cc1,1.3